# Calculated vibrations (isolated molecules, harmonic)

## CC(=O)Nc1cccc(C(=O)OCC(C)(C)C)c1, C14H19NO3

Frequencies (harmonic, cm-1): 16, 27, 34, 44, 56, 61, 89, 128, 135, 196, 200, 217, 229, 257, 265, 267, 272, 336, 341, 357, 394, 410, 420, 437, 471, 525, 536, 553, 566, 625, 660, 697, 709, 765, 769, 829, 842, 909, 915, 939, 946, 953, 958, 959, 964, 987, 1009, 1014, 1021, 1040, 1057, 1069, 1083, 1111, 1144, 1187, 1242, 1245, 1260, 1264, 1307, 1324, 1326, 1334, 1351, 1401, 1403, 1406, 1409, 1436, 1450, 1479, 1486, 1492, 1495, 1498, 1502, 1513, 1517, 1526, 1528, 1575, 1639, 1661, 1762, 1772, 3027, 3029, 3033, 3048, 3056, 3098, 3102, 3105, 3107, 3111, 3118, 3121, 3134, 3162, 3182, 3195, 3223, 3256, 3640
Zero-point energy: 816 kJ/mol
Entropy at 298.15 K (vibrations below 60 cm^-1 counted as 60): 593.3 J/(mol K)
Rotational constants (GHz): 1.353, 0.145, 0.135

## CC(C)(/C=N\O)c1c[nH]c(Nc2cccc3cnnnc23)n1, C14H15N7O

Frequencies (harmonic, cm-1): 19, 23, 50, 63, 82, 103, 131, 144, 172, 198, 225, 238, 246, 252, 268, 279, 304, 340, 344, 392, 406, 411, 430, 444, 456, 471, 526, 541, 549, 555, 580, 600, 669, 680, 684, 739, 751, 770, 782, 790, 803, 828, 834, 838, 884, 892, 916, 921, 963, 965, 965, 988, 1003, 1016, 1039, 1044, 1080, 1108, 1134, 1169, 1173, 1186, 1216, 1242, 1254, 1260, 1298, 1316, 1348, 1349, 1350, 1379, 1384, 1394, 1415, 1417, 1435, 1485, 1493, 1501, 1508, 1511, 1519, 1578, 1590, 1617, 1639, 1650, 1658, 1702, 3039, 3044, 3109, 3122, 3153, 3162, 3169, 3175, 3190, 3206, 3238, 3292, 3567, 3672, 3843
Zero-point energy: 759 kJ/mol
Entropy at 298.15 K (vibrations below 60 cm^-1 counted as 60): 591.7 J/(mol K)
Rotational constants (GHz): 0.722, 0.124, 0.110

## COC(=O)CC[N+](C)(C)[O-], C6H13NO3

Frequencies (harmonic, cm-1): 32, 68, 101, 150, 170, 211, 254, 266, 289, 302, 364, 387, 429, 466, 505, 551, 611, 669, 752, 868, 910, 955, 968, 999, 1019, 1039, 1117, 1125, 1182, 1186, 1213, 1217, 1236, 1258, 1284, 1341, 1398, 1417, 1424, 1455, 1460, 1466, 1481, 1482, 1488, 1497, 1498, 1509, 1519, 1786, 3052, 3060, 3068, 3068, 3076, 3108, 3148, 3150, 3157, 3171, 3184, 3187, 3192
Zero-point energy: 520 kJ/mol
Entropy at 298.15 K (vibrations below 60 cm^-1 counted as 60): 433.1 J/(mol K)
Rotational constants (GHz): 3.128, 0.667, 0.643

## CC(=O)OCC(=C=O)C(F)(F)F, C6H5F3O3

Frequencies (harmonic, cm-1): 32, 41, 57, 83, 102, 143, 154, 178, 305, 322, 398, 431, 478, 521, 550, 572, 611, 624, 670, 728, 784, 848, 977, 1004, 1056, 1075, 1126, 1164, 1195, 1274, 1310, 1340, 1399, 1422, 1449, 1480, 1487, 1492, 1788, 2222, 3068, 3103, 3144, 3165, 3184
Zero-point energy: 290 kJ/mol
Entropy at 298.15 K (vibrations below 60 cm^-1 counted as 60): 460.6 J/(mol K)
Rotational constants (GHz): 1.449, 0.647, 0.531

## NC[C@H](O)N=O, C2H6N2O2

Frequencies (harmonic, cm-1): 96, 133, 255, 303, 367, 386, 451, 633, 774, 809, 848, 885, 948, 1092, 1159, 1208, 1238, 1340, 1377, 1396, 1413, 1485, 1586, 1669, 3010, 3070, 3121, 3512, 3601, 3684
Zero-point energy: 250 kJ/mol
Entropy at 298.15 K (vibrations below 60 cm^-1 counted as 60): 334.3 J/(mol K)
Rotational constants (GHz): 5.489, 2.920, 2.524